**Calculated reaction enthalpies from bond strengths (gas phase, 298.15 K, bond dissociation enthalpies in kcal/mol, machine-learned potential, ±0.5 kcal/mol)**

COC(=O)COCc1ccccc1 + N -> NCc1ccccc1 + COC(=O)CO; broken C-O in COC(=O)COCc1ccccc1 75.0, N-H in N 107.2; formed C-N in NCc1ccccc1 73.0, O-H in COC(=O)CO 109.8; ΔH 182.2 - 182.8 = -0.6 kcal/mol

COCB(O)O + OO -> COO + OCB(O)O; broken O-C in COCB(O)O 81.2, O-O in OO 50.1; formed O-O in COO 44.1, C-O in OCB(O)O 89.4; ΔH 131.3 - 133.5 = -2.2 kcal/mol

COCC#N + Br -> N#CCBr + CO; broken C-O in COCC#N 75.2, Br-H in Br 87.2; formed C-Br in N#CCBr 58.0, O-H in CO 104.7; ΔH 162.4 - 162.7 = -0.3 kcal/mol